Computed bond dissociation enthalpy by substituent (isolated molecules, 298.15 K, from a machine-learned potential, ±2 kJ/mol)

substituent: molecule, product, bond dissociation enthalpy (kJ/mol)
- methyl: Cc1cc(CCO)on1, Cc1[c]c(CCO)on1 + [H], 507
- ethyl: CCc1cc(CCO)on1, CCc1[c]c(CCO)on1 + [H], 506
- carboxy: O=C(O)c1cc(CCO)on1, O=C(O)c1[c]c(CCO)on1 + [H], 516
- 4-chlorophenyl: OCCc1cc(-c2ccc(Cl)cc2)no1, OCCc1[c]c(-c2ccc(Cl)cc2)no1 + [H], 506
- methylsulfinyl: CS(=O)c1cc(CCO)on1, CS(=O)c1[c]c(CCO)on1 + [H], 517
- H: OCCc1ccno1, OCCc1[c]cno1 + [H], 509